Calculated vibrations (isolated molecules, harmonic)

CC(=O)NC1(S[C@]23CC[C@H]2CNC3)CCC1, C12H20N2OS

Vibrational wavenumbers, cm⁻¹: 46, 47, 70, 78, 84, 92, 114, 147, 194, 199, 219, 260, 273, 324, 356, 372, 392, 401, 437, 504, 511, 535, 591, 630, 647, 679, 717, 752, 794, 797, 832, 861, 889, 892, 893, 929, 942, 946, 959, 972, 976, 980, 1026, 1032, 1046, 1053, 1056, 1078, 1105, 1118, 1122, 1150, 1184, 1190, 1204, 1205, 1226, 1249, 1259, 1261, 1274, 1275, 1278, 1288, 1301, 1316, 1329, 1336, 1364, 1404, 1458, 1475, 1476, 1479, 1488, 1493, 1495, 1497, 1506, 1512, 1539, 1746, 3040, 3043, 3053, 3055, 3063, 3064, 3083, 3089, 3095, 3102, 3112, 3124, 3129, 3137, 3142, 3143, 3149, 3179, 3503, 3619
Zero-point energy: 8.502 eV
Entropy at 298.15 K (vibrations below 60 cm^-1 counted as 60): 537.2 J/(mol K)
Rotational constants (GHz): 0.747, 0.383, 0.326

CC(=O)N[C@]1([N+](=O)[O-])CC[C@H](Cl)O1, C6H9ClN2O4

Vibrational wavenumbers, cm⁻¹: 42, 53, 76, 85, 94, 124, 149, 205, 297, 336, 351, 368, 387, 419, 457, 514, 572, 610, 627, 663, 715, 754, 789, 846, 898, 921, 953, 964, 1010, 1024, 1062, 1077, 1093, 1140, 1205, 1233, 1276, 1284, 1306, 1346, 1361, 1376, 1388, 1405, 1476, 1477, 1491, 1493, 1526, 1630, 1777, 3055, 3092, 3113, 3131, 3161, 3169, 3175, 3191, 3622
Zero-point energy: 4.490 eV
Entropy at 298.15 K (vibrations below 60 cm^-1 counted as 60): 475.2 J/(mol K)
Rotational constants (GHz): 1.030, 0.566, 0.446

CC(=O)N[C@]1([N+](=O)[O-])COCN[C@H]1NC(=O)[C@@H](O)P(C)C, C10H19N4O6P

Vibrational wavenumbers, cm⁻¹: 22, 32, 41, 54, 60, 67, 82, 98, 105, 114, 136, 159, 175, 188, 199, 202, 208, 220, 238, 264, 278, 315, 346, 361, 377, 385, 416, 426, 438, 466, 493, 510, 526, 572, 578, 584, 612, 659, 694, 698, 737, 752, 764, 778, 789, 841, 845, 870, 895, 915, 934, 953, 971, 977, 983, 1022, 1042, 1060, 1070, 1106, 1127, 1143, 1178, 1189, 1204, 1222, 1251, 1266, 1299, 1309, 1314, 1320, 1332, 1336, 1361, 1368, 1378, 1406, 1407, 1415, 1425, 1462, 1472, 1476, 1479, 1484, 1495, 1496, 1510, 1530, 1573, 1578, 1612, 1711, 1775, 3001, 3006, 3009, 3035, 3040, 3052, 3056, 3124, 3129, 3133, 3133, 3139, 3150, 3168, 3182, 3478, 3491, 3559, 3689
Zero-point energy: 8.690 eV
Entropy at 298.15 K (vibrations below 60 cm^-1 counted as 60): 664.9 J/(mol K)
Rotational constants (GHz): 0.460, 0.186, 0.157

CC(=O)N[C@]1([N+](=O)[O-])COCN[C@@H]1NC(=O)[C@H](O)P(C)C, C10H19N4O6P

Vibrational wavenumbers, cm⁻¹: 19, 27, 37, 46, 58, 58, 70, 88, 122, 134, 146, 170, 179, 183, 193, 207, 215, 231, 250, 271, 281, 303, 326, 335, 349, 355, 372, 414, 449, 492, 504, 542, 560, 575, 596, 619, 628, 678, 694, 695, 726, 734, 748, 789, 790, 815, 839, 856, 887, 902, 933, 946, 971, 976, 992, 1006, 1022, 1063, 1072, 1080, 1105, 1126, 1154, 1177, 1201, 1223, 1229, 1260, 1279, 1288, 1309, 1322, 1334, 1336, 1365, 1379, 1382, 1385, 1404, 1418, 1428, 1461, 1464, 1474, 1476, 1481, 1481, 1494, 1506, 1512, 1542, 1597, 1616, 1712, 1780, 3001, 3028, 3031, 3035, 3046, 3058, 3107, 3117, 3120, 3122, 3139, 3149, 3162, 3173, 3205, 3497, 3558, 3601, 3773
Zero-point energy: 8.694 eV
Entropy at 298.15 K (vibrations below 60 cm^-1 counted as 60): 664.5 J/(mol K)
Rotational constants (GHz): 0.474, 0.192, 0.165

CC(=O)N[C@]1([Si](C)(C)C)CCC[C@H](CC[C@@]2(N)CCCN2)C1, C17H35N3OSi

Vibrational wavenumbers, cm⁻¹: 10, 22, 33, 40, 52, 68, 82, 89, 99, 120, 136, 142, 155, 160, 177, 182, 206, 210, 220, 228, 244, 247, 261, 273, 274, 276, 318, 324, 352, 371, 372, 412, 426, 449, 451, 473, 488, 500, 558, 561, 580, 615, 643, 656, 685, 687, 693, 704, 726, 766, 780, 781, 809, 828, 860, 866, 868, 874, 878, 890, 899, 905, 928, 946, 955, 963, 971, 991, 1000, 1015, 1030, 1056, 1059, 1066, 1067, 1085, 1094, 1119, 1131, 1138, 1140, 1169, 1172, 1189, 1210, 1221, 1245, 1256, 1273, 1280, 1282, 1284, 1290, 1294, 1301, 1309, 1321, 1327, 1331, 1340, 1347, 1356, 1372, 1381, 1393, 1396, 1406, 1406, 1414, 1454, 1461, 1465, 1467, 1468, 1477, 1479, 1479, 1484, 1489, 1490, 1493, 1493, 1500, 1502, 1504, 1512, 1532, 1545, 1668, 1727, 2968, 2969, 2980, 2992, 3007, 3011, 3014, 3021, 3027, 3027, 3040, 3046, 3052, 3054, 3055, 3055, 3076, 3083, 3085, 3087, 3096, 3098, 3102, 3114, 3115, 3120, 3122, 3133, 3138, 3145, 3147, 3480, 3551, 3555, 3618
Zero-point energy: 13.902 eV
Entropy at 298.15 K (vibrations below 60 cm^-1 counted as 60): 723.6 J/(mol K)
Rotational constants (GHz): 0.446, 0.116, 0.114